Deprotonation enthalpies, computed (isolated molecules, 298.15 K, ±0.02 eV)

OB(O)C=CB(O)O

ion formed: atom, deprotonation enthalpy (eV)
[O-]B(O)C=CB(O)O: O, 14.501

OB(O)C=CC(F)F

[O-]B(O)C=CC(F)F: O, 14.969

OB(O)C=CC1CCC1

[O-]B(O)C=CC1CCC1: O, 15.499

OB(O)C=CC1CO1

[O-]B(O)C=CC1CO1: O, 15.275

OB(O)C=CCF

[O-]B(O)C=CCF: O, 15.281

OB(O)C=CS

OB(O)C=C[S-]: S, 14.235
[O-]B(O)C=CS: O, 15.342

OC=CBr

[O-]C=CBr: O, 15.078